Computed forces (kJ/mol/Å, ±0.9) and positions (Å), distorted molecules. Atoms in the order of the SMILES, hydrogens last

CC(=O)O/C=C/C(=O)OCC(F)(F)F

Energy above the relaxed shape: 51.5 kJ/mol

21
forces, positions
C -1.4 -3.2 2.7 -4.606 1.633 -0.266
C -1.6 -4.5 -0.8 -3.681 0.460 -0.297
O 0.5 4.5 1.0 -3.973 -0.686 -0.469
O 1.1 0.9 -0.4 -2.385 0.886 -0.101
C 2.4 3.6 0.9 -1.412 -0.066 -0.127
C -1.1 -3.7 -0.4 -0.140 0.290 0.051
C -10.5 -11.4 -1.5 0.891 -0.753 0.015
O -1.1 9.7 1.9 0.720 -1.934 -0.155
O 23.9 -21.3 -8.5 2.118 -0.211 0.203
C -5.0 -147.5 -297.3 3.169 -1.161 0.180
C 5.5 -7.7 -24.4 4.455 -0.394 0.358
F 0.6 0.9 2.3 4.649 0.492 -0.617
F -3.5 -2.2 1.3 4.489 0.264 1.516
F -1.1 3.2 2.8 5.480 -1.252 0.344
H 0.8 0.4 -0.6 -5.631 1.283 -0.325
H 0.0 0.1 -0.2 -4.449 2.203 0.647
H 0.4 1.8 -1.7 -4.384 2.285 -1.107
H -0.2 -2.1 -0.5 -1.735 -1.083 -0.295
H 0.5 2.3 -0.3 0.154 1.313 0.219
H -6.7 187.9 338.6 3.207 -1.798 -0.958
H -3.7 -11.6 -14.9 3.069 -1.879 0.990

C=C(C)/C=C/C=C\C=C\N(C)C

Energy above the relaxed shape: 196.6 kJ/mol

29
forces, positions
C 24.0 -101.0 260.6 5.070 -1.287 -0.933
C -249.1 53.5 -1.6 3.805 -0.930 -0.935
C -360.3 -52.0 508.7 3.162 -0.345 -2.215
C 476.4 -18.7 -276.2 2.940 -1.099 0.287
C -633.5 185.6 -84.5 1.734 -0.729 0.400
C 99.1 -93.3 139.8 0.920 -0.875 1.596
C -37.7 -105.7 341.0 -0.373 -0.530 1.736
C 182.5 19.6 -106.8 -1.309 0.000 0.847
C 57.3 205.5 -615.6 -2.576 0.193 1.211
N -175.3 -19.7 219.9 -3.477 0.714 0.270
C 55.2 204.1 94.0 -3.096 1.151 -1.046
C 529.9 127.3 186.0 -4.631 1.488 0.887
H -29.8 56.8 -126.3 5.527 -1.743 -0.008
H 157.8 5.9 -148.4 5.581 -1.148 -1.814
H 49.3 14.3 -25.4 2.273 -0.963 -2.440
H 292.7 22.2 -356.2 3.806 -0.309 -2.953
H 40.2 -22.2 -29.1 2.732 0.642 -1.965
H 69.4 -75.2 139.1 3.470 -1.451 1.110
H 145.1 -75.4 136.8 1.116 -0.288 -0.488
H -41.8 95.1 -150.8 1.379 -1.392 2.515
H 77.8 3.1 -129.7 -0.823 -0.707 2.774
H -134.8 10.4 6.7 -0.791 0.252 -0.095
H -139.0 -75.6 374.1 -2.929 0.085 2.128
H 3.7 -76.4 -48.7 -2.524 0.419 -1.564
H -46.9 -73.8 14.0 -2.425 2.071 -1.011
H 10.8 -50.5 -12.0 -3.986 1.500 -1.574
H -87.5 -153.2 -50.3 -4.231 2.563 1.132
H -318.7 28.9 -230.3 -5.304 1.514 0.157
H -16.6 -39.7 -28.9 -4.938 1.081 1.845